Bonds broken and formed, calculated (isolated molecules, 298.15 K, bond dissociation enthalpies in kcal/mol, machine-learned potential, ±0.5 kcal/mol)

CS(=O)(=O)C(=O)CCC(=O)C(=O)O + S → CS(=O)(=O)C(=O)CS + CC(=O)C(=O)O
Broken: C-C in CS(=O)(=O)C(=O)CCC(=O)C(=O)O 77.3, S-H in S 90.9
Formed: C-S in CS(=O)(=O)C(=O)CS 67.2, C-H in CC(=O)C(=O)O 95.0
ΔH = 168.2 - 162.2 = 6.0 kcal/mol

C=CC(CC#N)OC#N + C → COC#N + C=CCCC#N
Broken: O-C in C=CC(CC#N)OC#N 51.8, C-H in C 104.7
Formed: O-C in COC#N 64.2, C-H in C=CCCC#N 86.6
ΔH = 156.5 - 150.8 = 5.7 kcal/mol

CC(C)C1CC(C(=O)O)CCC1=O + S → O=C1CCC(C(=O)O)CC1S + CCC
Broken: C-C in CC(C)C1CC(C(=O)O)CCC1=O 78.3, S-H in S 90.9
Formed: C-S in O=C1CCC(C(=O)O)CC1S 65.5, C-H in CCC 98.4
ΔH = 169.2 - 163.9 = 5.3 kcal/mol

O=CCC(=O)C=CBr + O → O=CCC(=O)O + C=CBr
Broken: C-C in O=CCC(=O)C=CBr 95.0, O-H in O 118.6
Formed: C-O in O=CCC(=O)O 109.4, C-H in C=CBr 110.1
ΔH = 213.6 - 219.5 = -5.9 kcal/mol